# Computed bond strengths (gas phase, 298.15 K, from a machine-learned potential, ±1.8 kJ/mol)

## C1Cc2nonc2N1

bond	radicals formed	bond dissociation enthalpy (kJ/mol)
C-H	[CH]1CNc2nonc21 + hydrogen atom ([H])	367
N-H	C1Cc2nonc2[N]1 + hydrogen atom ([H])	373
C-H	[CH]1Cc2nonc2N1 + hydrogen atom ([H])	387

## C=COCC(N)=O

bond	radicals formed	bond dissociation enthalpy (kJ/mol)
C-O	C=C[O] + [CH2]C(N)=O	262
C-C	[CH2]OC=C + N[C]=O	360
C-H	C=CO[CH]C(N)=O + hydrogen atom ([H])	385
C-O	vinyl radical ([CH]=C) + NC(=O)C[O]	419
C-N	C=COC[C]=O + amino radical ([NH2])	426
C-H	C=[C]OCC(N)=O + hydrogen atom ([H])	463
C-H	[CH]=COCC(N)=O + hydrogen atom ([H])	474
N-H	C=COCC([NH])=O + hydrogen atom ([H])	483

## O=CC1C=C(F)C1

bond	radicals formed	bond dissociation enthalpy (kJ/mol)
C-C	formyl radical ([CH]=O) + FC1=C[CH]C1	321
C-H	O=C[C]1C=C(F)C1 + hydrogen atom ([H])	352
C-H	O=[C]C1C=C(F)C1 + hydrogen atom ([H])	373
C-H	O=CC1[CH]C(F)=C1 + hydrogen atom ([H])	380
C-H	O=CC1[C]=C(F)C1 + hydrogen atom ([H])	485
C-F	O=CC1C=[C]C1 + fluorine atom ([F])	530